Reaction thermochemistry, computed (gas phase, 298.15 K, ±0.6 kcal/mol)

reaction	type	reaction enthalpy (kcal/mol)
C#CCCSSCCCl + ClCl = C#CCCSSC(Cl)CCl + Cl	chlorination of a saturated carbon	-26.9
C#CCCSSCCCl + C = C#CCC + CSSCCCl	exchange of groups with methane	4.0
C#CCCSSCCCl + O = C#CCCSSCCO + Cl	exchange of chlorine for hydroxyl	5.1
C#CCCSSCCCl + [H][H] = C=CCCSSCCCl	hydrogenation of the C#C bond to C=C	-39.7
OCC1CCCO1 + ClCl = OCC1OCCC1Cl + Cl	chlorination of a saturated carbon	-30.3
OCC1CCCO1 + C = CC1CCCO1 + CO	exchange of groups with methane	7.1
OCC1CCCO1 = O=CC1CCCO1 + [H][H]	loss of hydrogen from the alcohol	20.4
OCC1CCCO1 + ClCl = OCC1CC(Cl)CO1 + Cl	chlorination of a saturated carbon	-30.3
CCNC(=O)C(N)Br + Cl = CCNC(=O)C(N)Cl + Br	exchange of bromine for chlorine	3.3
CCNC(=O)C(N)Br + C = CC(N)Br + CCNC=O	exchange of groups with methane	6.5
CCNC(=O)C(N)Br + N = CCNC(=O)C(N)N + Br	exchange of bromine for amino	2.5
CCNC(=O)C(N)Br + ClCl = CCNC(=O)C(N)(Cl)Br + Cl	chlorination of a saturated carbon	-25.6
C#Cc1cncc(C2CC2)c1 + O[N+](=O)[O-] = C#Cc1cncc(C2CC2)c1[N+](=O)[O-] + O	nitration of the aromatic ring with nitric acid	-23.4
C#Cc1cncc(C2CC2)c1 + ClCl = C#Cc1cncc(C2CC2Cl)c1 + Cl	chlorination of a saturated carbon	-26.7
C#Cc1cncc(C2CC2)c1 + [H][H] = C#Cc1cncc(CCC)c1	opening of the three-membered ring with hydrogen	-35.7
C#Cc1cncc(C2CC2)c1 + ClCl = C#Cc1cncc(C2(Cl)CC2)c1 + Cl	chlorination of a saturated carbon	-27.4
O=C(C=CC1CC1)Cc1ccc(F)cc1 + NO = ON=C(C=CC1CC1)Cc1ccc(F)cc1 + O	oxime formation	-10.4
O=C(C=CC1CC1)Cc1ccc(F)cc1 + Br = O=C(Cc1ccc(F)cc1)CC(Br)C1CC1	addition of hydrogen bromide to the C=C bond	-14.9
O=C(C=CC1CC1)Cc1ccc(F)cc1 + [H][H] = OC(C=CC1CC1)Cc1ccc(F)cc1	hydrogenation of the C=O bond	-12.7
O=C(C=CC1CC1)Cc1ccc(F)cc1 + O = O=C(Cc1ccc(F)cc1)CC(O)C1CC1	addition of water to the C=C bond	-9.5